Relaxed molecules, computed positions (Å). Atoms in the order of the SMILES, hydrogens last

O=C(O)C/C=C\OP(=O)(O)O

Angles: O1–C2–O3 122°, O1–C2–C4 126°, O3–C2–C4 112°, C2–C4–C5 113°, C4–C5–C6 123°, C5–C6–O7 120°, C6–O7–P8 117°, O7–P8–O9 115°, O7–P8–O10 104°, O7–P8–O11 100°, O9–P8–O10 116°, O9–P8–O11 115°, O10–P8–O11 105°

atom x y z
O1 0.298 0.228 1.867
C2 -0.685 -0.476 1.885
O3 -1.369 -0.694 3.013
C4 -1.312 -1.161 0.697
C5 -0.308 -1.704 -0.274
C6 0.281 -0.956 -1.199
O7 -0.048 0.377 -1.319
P8 1.158 1.426 -1.469
O9 2.070 1.157 -2.567
O10 1.793 1.467 -0.050
O11 0.347 2.774 -1.590
H12 -0.933 -0.185 3.709
H13 -1.920 -0.393 0.212
H14 -1.982 -1.935 1.057
H15 -0.045 -2.750 -0.225
H16 1.014 -1.318 -1.906
H17 1.259 1.039 0.649
H18 0.380 3.104 -2.492

N=CC(=O)O

Angles: N1–C2–C3 118°, C2–C3–O4 122°, C2–C3–O5 114°, O4–C3–O5 124°

atom x y z
N1 0.786 0.916 0.591
C2 0.593 -0.269 0.177
C3 -0.728 -0.581 -0.471
O4 -0.991 -1.674 -0.888
O5 -1.561 0.457 -0.535
H6 1.703 1.036 1.013
H7 1.295 -1.096 0.243
H8 -1.098 1.209 -0.127

C=C(C)C(=O)CCC(=O)C(C)=O

Angles: C1–C2–C3 123°, C1–C2–C4 121°, C3–C2–C4 116°, C2–C4–O5 120°, C2–C4–C6 120°, O5–C4–C6 120°, C4–C6–C7 110°, C6–C7–C8 110°, C7–C8–O9 123°, C7–C8–C10 118°, O9–C8–C10 120°, C8–C10–C11 116°, C8–C10–O12 119°, C11–C10–O12 125°

atom x y z
C1 -1.804 2.655 -0.834
C2 -1.442 1.421 -1.206
C3 -1.692 0.870 -2.574
C4 -0.731 0.519 -0.261
O5 -0.352 -0.576 -0.640
C6 -0.460 0.961 1.163
C7 0.110 -0.192 1.974
C8 1.386 -0.683 1.336
O9 2.294 0.061 1.039
C10 1.532 -2.189 1.103
C11 2.524 -2.603 0.062
O12 0.880 -2.957 1.774
H13 -2.309 3.316 -1.523
H14 -1.604 3.037 0.156
H15 -2.224 1.595 -3.187
H16 -2.275 -0.048 -2.518
H17 -0.752 0.613 -3.060
H18 -1.376 1.339 1.616
H19 0.252 1.788 1.133
H20 -0.596 -1.015 2.052
H21 0.350 0.148 2.982
H22 2.564 -3.686 0.009
H23 2.222 -2.184 -0.898
H24 3.501 -2.187 0.299